Calculated positions (Å) and forces (eV/Å, ±0.009), distorted molecules. Atoms in the order of the SMILES, hydrogens last

# C=C/C=N\OC(=O)CCl

Energy above the relaxed shape: 4.252 eV

{"atoms": ["C", "C", "C", "N", "O", "C", "O", "C", "Cl", "H", "H", "H", "H", "H", "H"],
 "positions": [[-1.829, -0.656, -2.714], [-1.04, -0.184, -1.761], [-0.656, -0.853, -0.686], [-0.116, -0.484, 0.581], [0.402, 0.889, 0.204], [1.154, 1.287, 1.145], [1.897, 2.296, 1.065], [1.754, 0.349, 2.3], [2.669, 0.974, 3.589], [-2.266, -1.845, -2.467], [-2.453, -0.208, -3.458], [-0.7, 0.935, -1.977], [-0.922, -1.915, -0.513], [0.661, 0.345, 2.782], [1.91, -0.522, 1.979]],
 "forces": [[-2.929, -5.64, 1.265], [0.58, 6.746, -4.737], [2.109, -3.814, 9.452], [-1.148, 0.622, -6.641], [-2.279, -1.445, 0.061], [9.169, 3.009, 2.746], [-3.2, -0.821, -0.812], [-8.56, 6.577, 2.207], [1.248, 0.618, -0.065], [1.384, 3.313, -0.944], [0.597, 0.729, -0.411], [-0.569, -2.412, 1.068], [-0.223, 0.592, -0.696], [1.978, -1.188, -0.254], [1.843, -6.887, -2.239]]}

# CC(=O)N[C@H]1CCO1

Energy above the relaxed shape: 0.331 eV

{"atoms": ["C", "C", "O", "N", "C", "C", "C", "O", "H", "H", "H", "H", "H", "H", "H", "H", "H"],
 "positions": [[-2.955, -0.174, 0.588], [-1.497, -0.464, 0.976], [-1.154, -1.014, 1.954], [-0.553, -0.018, 0.015], [0.789, -0.115, 0.204], [1.721, -0.406, -1.008], [2.503, 0.815, -0.597], [1.434, 1.228, 0.303], [-3.279, -0.982, -0.059], [-3.518, -0.216, 1.494], [-3.05, 0.778, 0.081], [-0.939, 0.564, -0.754], [0.995, -0.665, 1.078], [1.134, -0.275, -1.957], [2.152, -1.369, -1.021], [3.407, 0.589, -0.055], [2.681, 1.633, -1.327]],
 "forces": [[1.25, -0.484, -0.004], [-0.202, 1.994, -3.142], [0.511, -1.489, 2.486], [-3.499, 0.277, -0.586], [2.337, 1.697, -1.298], [-1.968, 0.401, -0.864], [-0.525, 1.088, -0.103], [0.067, -0.473, 0.119], [-0.13, -0.003, -0.174], [-0.475, 0.149, 0.448], [-0.114, 0.092, -0.021], [0.805, -0.766, 0.918], [0.14, -0.78, 0.952], [0.623, -0.007, 0.802], [0.775, -0.901, -0.012], [0.379, -0.028, 0.203], [0.026, -0.765, 0.278]]}

# CC(C)[C@H]1CC[C@H](Br)C1

Energy above the relaxed shape: 6.493 eV

{"atoms": ["C", "C", "C", "C", "C", "C", "C", "Br", "C", "H", "H", "H", "H", "H", "H", "H", "H", "H", "H", "H", "H", "H", "H", "H"],
 "positions": [[-0.921, 0.885, 2.203], [0.251, 0.994, 0.692], [1.44, 1.621, 1.268], [0.013, -0.212, 0.083], [-1.414, -0.638, -0.422], [-1.118, -1.133, -1.754], [0.44, -1.259, -1.961], [0.954, -3.148, -1.517], [0.929, -0.107, -0.961], [-2.036, 0.577, 1.907], [-1.051, 1.772, 2.838], [-0.264, 0.157, 2.713], [-0.443, 1.625, 0.099], [2.0, 0.781, 1.816], [1.421, 2.475, 1.895], [2.026, 1.683, 0.375], [0.425, -0.963, 0.741], [-2.165, -0.05, -0.196], [-1.54, -1.651, 0.103], [-1.628, -1.872, -2.199], [-1.162, -0.36, -2.647], [0.805, -1.482, -3.201], [0.936, 0.829, -1.673], [2.119, -0.504, -0.869]],
 "forces": [[-0.155, -0.272, -1.957], [-8.19, 6.357, 6.314], [2.373, -3.844, -0.739], [-0.011, -3.348, 1.872], [5.079, -5.291, 1.552], [3.237, 4.407, -4.898], [-0.564, -1.539, -2.537], [0.263, 0.128, 0.819], [6.088, -3.239, -8.488], [2.722, 0.074, 0.63], [0.505, 0.02, -0.474], [-1.097, -0.101, 0.149], [1.047, 1.034, 0.234], [-0.666, 1.146, -0.279], [-0.621, 0.779, 0.089], [1.321, 1.174, -0.242], [-0.226, -0.911, 0.225], [-3.568, 3.088, 0.59], [-0.416, 1.606, 0.04], [-1.934, -3.09, -0.752], [-0.739, -0.4, 1.787], [-1.19, 1.864, 3.712], [-0.152, -1.358, 1.754], [-3.109, 1.712, 0.599]]}